## Reaction enthalpies from bond strengths (computed, isolated molecules, 298.15 K, bond dissociation enthalpies in kJ/mol, machine-learned potential, ±1.9 kJ/mol)

OC1CN(O)CCO1 + Cl -> ON1CCOC(O)(Cl)C1 + [H][H]; broken C-H in OC1CN(O)CCO1 398, Cl-H in Cl 431; formed C-Cl in ON1CCOC(O)(Cl)C1 353, H-H in [H][H] 435; ΔH 829 - 788 = 41 kJ/mol

FCC(F)F + S -> FC(F)CS + F; broken C-F in FCC(F)F 466, S-H in S 380; formed C-S in FC(F)CS 320, F-H in F 570; ΔH 846 - 890 = -44 kJ/mol